Calculated reaction enthalpies from bond strengths (isolated molecules, 298.15 K, bond dissociation enthalpies in kcal/mol, machine-learned potential, ±0.5 kcal/mol)

CN(C)C1C=CCC1 + Br -> CN(C)C1CCC=C1Br + [H][H]
Broken: C-H in CN(C)C1C=CCC1 113.2, Br-H in Br 87.2
Formed: C-Br in CN(C)C1CCC=C1Br 84.1, H-H in [H][H] 104.1
ΔH = 200.4 - 188.2 = 12.2 kcal/mol